## Reaction enthalpies from bond strengths, computed (isolated molecules, 298.15 K, bond dissociation enthalpies in kJ/mol, machine-learned potential, ±3 kJ/mol)

C#Cc1cccc2ccc(C=C)cc12 + O (water) → C=CO (vinyl alcohol) + C#Cc1cccc2ccccc12 (1-ethynylnaphthalene); broken C-C in C#Cc1cccc2ccc(C=C)cc12 488.1, O-H in O (water) 496.4; formed C-O in C=CO (vinyl alcohol) 458.8, C-H in C#Cc1cccc2ccccc12 (1-ethynylnaphthalene) 471.7; ΔH 984.5 - 930.5 = 54.0 kJ/mol

C#Cc1cccc2ccc(CN)cc12 + N (ammonia) → NCc1ccc2cccc(N)c2c1 + C#C (acetylene); broken C-C in C#Cc1cccc2ccc(CN)cc12 588.5, N-H in N (ammonia) 448.6; formed C-N in NCc1ccc2cccc(N)c2c1 434.6, C-H in C#C (acetylene) 557.2; ΔH 1037.1 - 991.8 = 45.3 kJ/mol

C#Cc1cccc2ccc(N)cc12 + [H][H] (hydrogen) → C#Cc1cccc2ccccc12 (1-ethynylnaphthalene) + N (ammonia); broken C-N in C#Cc1cccc2ccc(N)cc12 438.6, H-H in [H][H] (hydrogen) 435.4; formed C-H in C#Cc1cccc2ccccc12 (1-ethynylnaphthalene) 471.7, N-H in N (ammonia) 448.6; ΔH 874.0 - 920.3 = -46.3 kJ/mol